Tautomeric equilibria, computed (gas phase, 298.15 K, machine-learned potential, ±0.7 kcal/mol):

{"tautomer_a": "O=CCC(Cl)Cc1cccs1", "tautomer_b": "OC=CC(Cl)Cc1cccs1", "delta_h_a_to_b_kcal_per_mol": 8.8, "delta_g_a_to_b_kcal_per_mol": 8.4}
{"tautomer_a": "NC(Cc1ccccc1)C(=O)OCC1CC1", "tautomer_b": "NC(=Cc1ccccc1)C(O)OCC1CC1", "delta_h_a_to_b_kcal_per_mol": 20.2, "delta_g_a_to_b_kcal_per_mol": 20.7}
{"tautomer_a": "NC(Cc1ccccc1)C(=O)OCC1CC1", "tautomer_b": "NC(Cc1ccccc1)=C(O)OCC1CC1", "delta_h_a_to_b_kcal_per_mol": 23.4, "delta_g_a_to_b_kcal_per_mol": 23.2}
{"tautomer_a": "NC(Cc1ccccc1)C(=O)OCC1CC1", "tautomer_b": "N=C(Cc1ccccc1)C(O)OCC1CC1", "delta_h_a_to_b_kcal_per_mol": 18.6, "delta_g_a_to_b_kcal_per_mol": 19.0}